Enthalpies of homolysis, computed (isolated molecules, 298.15 K, machine-learned potential, ±2 kJ/mol)

CCCC(=N)c1ccc(C)cc1:

bond: radicals formed, enthalpy of homolysis (kJ/mol)
C-C: methyl radical ([CH3]) + [CH2]CC(=N)c1ccc(C)cc1, 375
C-C: ethyl radical ([CH2]C) + [CH2]C(=N)c1ccc(C)cc1, 335
C-C: [CH2]CC + Cc1ccc([C]=N)cc1, 367
C-C: CCC[C]=N + Cc1cc[c]cc1, 429
C-C: CCCC(=N)c1cc[c]cc1 + methyl radical ([CH3]), 433
C-H: [CH2]CCC(=N)c1ccc(C)cc1 + hydrogen atom ([H]), 425
C-H: C[CH]CC(=N)c1ccc(C)cc1 + hydrogen atom ([H]), 413
C-H: CC[CH]C(=N)c1ccc(C)cc1 + hydrogen atom ([H]), 378
N-H: CCCC(=[N])c1ccc(C)cc1 + hydrogen atom ([H]), 381
C-H: CCCC(=N)c1[c]cc(C)cc1 + hydrogen atom ([H]), 466
C-H: CCCC(=N)c1c[c]c(C)cc1 + hydrogen atom ([H]), 470
C-H: [CH2]c1ccc(C(=N)CCC)cc1 + hydrogen atom ([H]), 372

COC(=O)CNC(=O)NCCN:

C-O: methyl radical ([CH3]) + NCCNC(=O)NCC([O])=O, 371
C-O: methoxy radical (C[O]) + NCCNC(=O)NC[C]=O, 416
C-C: CO[C]=O + [CH2]NC(=O)NCCN, 366
C-N: [CH2]C(=O)OC + [NH]C(=O)NCCN, 363
C-N: COC(=O)C[NH] + NCCN[C]=O, 394
C-N: COC(=O)CN[C]=O + [NH]CCN, 398
C-N: COC(=O)CNC([NH])=O + [CH2]CN, 390
C-C: [CH2]NC(=O)NCC(=O)OC + [CH2]N, 326
C-N: [CH2]CNC(=O)NCC(=O)OC + amino radical ([NH2]), 368
C-H: [CH2]OC(=O)CNC(=O)NCCN + hydrogen atom ([H]), 418
C-H: COC(=O)[CH]NC(=O)NCCN + hydrogen atom ([H]), 346
N-H: COC(=O)C[N]C(=O)NCCN + hydrogen atom ([H]), 436
N-H: COC(=O)CNC(=O)[N]CCN + hydrogen atom ([H]), 434
C-H: COC(=O)CNC(=O)N[CH]CN + hydrogen atom ([H]), 387
C-H: COC(=O)CNC(=O)NC[CH]N + hydrogen atom ([H]), 392
N-H: COC(=O)CNC(=O)NCC[NH] + hydrogen atom ([H]), 416